Bonds broken and formed (computed, isolated molecules, 298.15 K, bond dissociation enthalpies in kcal/mol, machine-learned potential, ±0.5 kcal/mol)

Cc1nc(S(C)(=O)=O)cs1 + hydrogen, [H][H] -> CS(=O)(=O)c1cscn1 + methane, C: ΔH -5.1 kcal/mol
  broken: C-C in Cc1nc(S(C)(=O)=O)cs1 106.1, H-H in hydrogen, [H][H] 104.1
  formed: C-H in CS(=O)(=O)c1cscn1 110.6, C-H in methane, C 104.7